Geometry and vibrations (calculated, isolated molecules, Å, at the energy minimum):

CN(C)/C=C/OP(=O)(O)O, C4H10NO4P:

Frequencies (harmonic, cm-1): 22, 43, 84, 138, 149, 199, 234, 244, 248, 279, 288, 363, 381, 414, 441, 453, 494, 529, 593, 776, 843, 896, 938, 956, 970, 1054, 1063, 1083, 1114, 1127, 1145, 1179, 1250, 1317, 1343, 1359, 1377, 1448, 1474, 1493, 1500, 1514, 1528, 1722, 2971, 2982, 3086, 3087, 3132, 3135, 3187, 3235, 3859, 3861
Zero-point energy: 4.253 eV
Entropy at 298.15 K (vibrations below 60 cm^-1 counted as 60): 453.8 J/(mol K)
Rotational constants (GHz): 2.811, 0.500, 0.481

20
C4H10NO4P
C 2.8430 -0.4894 -0.6510
N 1.9305 0.3877 0.0596
C 1.9550 0.2084 1.4936
C 0.6726 0.4863 -0.5146
C -0.4852 0.5845 0.1432
O -1.6450 0.8501 -0.5990
P -2.9291 -0.0004 -0.2730
O -3.2562 -0.1650 1.1363
O -4.0163 0.7226 -1.1556
O -2.6794 -1.3388 -1.0700
H 2.8146 -0.2574 -1.7136
H 2.5919 -1.5490 -0.5190
H 3.8553 -0.3235 -0.2880
H 1.4428 1.0386 1.9770
H 2.9888 0.1969 1.8307
H 1.4716 -0.7276 1.8044
H 0.6603 0.5286 -1.5959
H -0.6283 0.5474 1.2109
H -4.4942 1.3839 -0.6489
H -3.0928 -2.0841 -0.6270

C[C@@H]1CO[C@@H](N)N(C(=O)C(F)(F)F)C1(C(=O)O)C(=O)O, C9H11F3N2O6:

Frequencies (harmonic, cm-1): 47, 59, 84, 89, 100, 122, 127, 151, 163, 178, 204, 209, 240, 245, 257, 279, 310, 319, 351, 378, 387, 407, 421, 455, 474, 508, 530, 554, 571, 643, 664, 701, 726, 741, 754, 765, 770, 805, 816, 854, 860, 945, 957, 959, 983, 1029, 1066, 1098, 1109, 1146, 1166, 1183, 1208, 1219, 1252, 1255, 1279, 1284, 1303, 1305, 1357, 1381, 1399, 1414, 1420, 1433, 1445, 1476, 1483, 1507, 1512, 1517, 1651, 1766, 1791, 1841, 3043, 3070, 3107, 3120, 3128, 3136, 3136, 3399, 3529, 3543, 3624
Zero-point energy: 6.155 eV
Entropy at 298.15 K (vibrations below 60 cm^-1 counted as 60): 570.8 J/(mol K)
Rotational constants (GHz): 0.531, 0.317, 0.280

31
C9H11F3N2O6
C 1.9377 -1.3727 -1.6825
C 1.0365 -0.2677 -1.1470
C 1.8781 0.8909 -0.6122
O 1.2219 1.6164 0.4429
C -0.1758 1.7012 0.2668
N -0.5171 2.1888 -1.0374
N -0.7094 0.3609 0.4723
C -1.7110 0.0270 1.3306
O -1.9700 -1.1178 1.6200
C -2.5402 1.1738 1.9469
F -2.8985 2.0751 1.0246
F -3.6274 0.6990 2.5087
F -1.8255 1.8140 2.8820
C 0.0255 -0.7764 -0.0845
C -1.0006 -1.6512 -0.8613
O -1.8079 -1.0997 -1.5587
O -0.8719 -2.9608 -0.7953
C 0.7847 -1.5083 1.0364
O 0.8898 -2.7102 1.0888
O 1.3995 -0.7355 1.9216
H 2.5502 -1.8127 -0.8956
H 1.3614 -2.1665 -2.1537
H 2.6054 -0.9534 -2.4346
H 0.4149 0.1090 -1.9555
H 2.1184 1.5712 -1.4266
H 2.8024 0.5295 -0.1640
H -0.5032 2.3404 1.0812
H -0.5602 3.1973 -1.0526
H -1.4021 1.8075 -1.3416
H -0.2155 -3.1738 -0.0951
H 1.3094 0.2046 1.6754

C[C@@H]1CO[C@H](N)N(C(=O)C(F)(F)F)C1(C(=O)O)C(=O)O, C9H11F3N2O6:

Frequencies (harmonic, cm-1): 46, 53, 78, 81, 101, 120, 127, 135, 164, 188, 214, 248, 253, 267, 280, 295, 302, 350, 369, 375, 397, 408, 416, 451, 459, 490, 538, 547, 563, 597, 621, 663, 687, 724, 738, 752, 756, 784, 798, 802, 843, 914, 967, 983, 994, 1011, 1073, 1099, 1130, 1150, 1164, 1202, 1209, 1215, 1223, 1237, 1250, 1264, 1281, 1295, 1337, 1365, 1402, 1416, 1424, 1430, 1442, 1457, 1460, 1505, 1513, 1517, 1651, 1730, 1784, 1849, 3023, 3044, 3072, 3117, 3121, 3137, 3174, 3517, 3526, 3627, 3749
Zero-point energy: 6.145 eV
Entropy at 298.15 K (vibrations below 60 cm^-1 counted as 60): 570.3 J/(mol K)
Rotational constants (GHz): 0.533, 0.319, 0.274

31
C9H11F3N2O6
C -1.7941 1.9980 -1.2622
C -1.1153 1.3623 -0.0571
C 0.1031 2.1378 0.3850
O 0.5482 1.5918 1.6093
C 1.1214 0.3203 1.5011
N 2.4457 0.2706 0.9648
N 0.2763 -0.5825 0.6867
C 0.5699 -1.9004 0.5118
O 0.0601 -2.5513 -0.3800
C 1.5465 -2.6631 1.4392
F 1.7278 -2.1100 2.6380
F 2.7297 -2.7829 0.8473
F 1.0602 -3.8793 1.6370
C -0.7367 -0.1299 -0.2696
C -2.0432 -0.9376 0.0166
O -2.3562 -1.1542 1.1508
O -2.8180 -1.2457 -1.0135
C -0.2187 -0.3239 -1.6965
O -0.8997 -0.5892 -2.6581
O 1.0890 -0.0611 -1.8098
H -2.1423 2.9922 -0.9867
H -1.1109 2.1043 -2.1053
H -2.6545 1.4214 -1.5949
H -1.8012 1.3669 0.7912
H -0.1602 3.1729 0.5893
H 0.8937 2.1283 -0.3726
H 1.1404 -0.0390 2.5219
H 2.4729 0.5388 -0.0086
H 3.0727 0.8495 1.5054
H -2.3259 -1.0942 -1.8433
H 1.3192 -0.2106 -2.7372

OCCSSCB(O)O, C3H9BO3S2:

Frequencies (harmonic, cm-1): 28, 40, 50, 72, 133, 155, 186, 254, 323, 337, 397, 441, 486, 494, 538, 586, 640, 658, 748, 810, 839, 843, 945, 1030, 1036, 1050, 1093, 1102, 1170, 1193, 1217, 1307, 1371, 1388, 1425, 1432, 1449, 1460, 1514, 3025, 3048, 3052, 3099, 3114, 3118, 3793, 3824, 3850
Zero-point energy: 3.730 eV
Entropy at 298.15 K (vibrations below 60 cm^-1 counted as 60): 451.7 J/(mol K)
Rotational constants (GHz): 2.994, 0.447, 0.437

18
C3H9BO3S2
O -0.4641 0.9835 3.6879
C -1.0724 0.1417 2.7320
C -0.0874 -0.8373 2.1236
S 1.2868 -0.0062 1.2722
S 0.3716 0.8606 -0.3259
C 0.3299 -0.4523 -1.5762
B 0.3466 0.1695 -3.0340
O 0.9527 1.3523 -3.3240
O -0.2400 -0.5376 -4.0329
H 0.2642 1.4322 3.2476
H -1.5493 0.7220 1.9371
H -1.8483 -0.4111 3.2600
H -0.5770 -1.5186 1.4285
H 0.3978 -1.4215 2.9072
H -0.5284 -1.1029 -1.4228
H 1.2362 -1.0487 -1.4500
H 1.3260 1.7767 -2.5471
H -0.1447 -0.1022 -4.8832